Vibrations (calculated, isolated molecules, harmonic):

C[Si](C)(C)/C=C/N(O)c1nonc1CN, C8H16N4O2Si:

Harmonic vibrations (cm^-1): 23, 34, 58, 86, 104, 137, 154, 155, 167, 176, 179, 190, 206, 221, 243, 260, 283, 314, 342, 352, 392, 419, 477, 513, 605, 618, 676, 690, 700, 701, 711, 718, 751, 758, 765, 820, 824, 861, 868, 889, 900, 912, 948, 988, 996, 1028, 1045, 1077, 1187, 1202, 1263, 1286, 1287, 1294, 1297, 1320, 1361, 1433, 1456, 1458, 1461, 1462, 1470, 1471, 1479, 1511, 1547, 1572, 1626, 1659, 1669, 3025, 3026, 3026, 3052, 3104, 3106, 3108, 3109, 3110, 3113, 3114, 3154, 3194, 3452, 3504, 3588
Zero-point energy: 651.4 kJ/mol
Entropy at 298.15 K (vibrations below 60 cm^-1 counted as 60): 563.5 J/(mol K)
Rotational constants (GHz): 1.065, 0.235, 0.208

C[Si](C)(C)/C=C/c1ccc2cnccc2c1, C14H17NSi:

Harmonic vibrations (cm^-1): 16, 41, 62, 68, 146, 153, 155, 164, 173, 177, 178, 189, 209, 251, 282, 320, 333, 390, 419, 475, 524, 538, 541, 626, 647, 655, 677, 701, 703, 735, 741, 755, 788, 798, 803, 810, 838, 843, 864, 867, 890, 911, 913, 948, 971, 982, 992, 1015, 1056, 1156, 1175, 1195, 1230, 1252, 1283, 1287, 1288, 1295, 1301, 1343, 1360, 1392, 1427, 1439, 1458, 1460, 1462, 1470, 1471, 1478, 1501, 1536, 1613, 1622, 1651, 1674, 3027, 3027, 3028, 3108, 3109, 3110, 3111, 3112, 3114, 3115, 3128, 3146, 3166, 3177, 3179, 3197, 3202
Zero-point energy: 707.1 kJ/mol
Entropy at 298.15 K (vibrations below 60 cm^-1 counted as 60): 548.1 J/(mol K)
Rotational constants (GHz): 1.494, 0.170, 0.160

C[Si](C)(C)C/C(=N\O)c1cncc(/C(=N/O)Sc2nccnn2)c1, C14H18N6O2SSi:

Harmonic vibrations (cm^-1): 12, 17, 29, 36, 51, 60, 70, 86, 97, 130, 137, 150, 156, 162, 169, 173, 187, 196, 212, 217, 222, 249, 256, 300, 306, 324, 368, 380, 399, 405, 415, 427, 455, 466, 476, 483, 526, 572, 619, 632, 637, 647, 658, 672, 684, 699, 707, 718, 719, 733, 786, 789, 799, 812, 845, 870, 873, 880, 886, 921, 946, 950, 982, 999, 1007, 1008, 1030, 1045, 1054, 1066, 1107, 1157, 1160, 1177, 1196, 1232, 1246, 1261, 1288, 1290, 1297, 1328, 1349, 1357, 1399, 1409, 1417, 1452, 1454, 1458, 1460, 1464, 1469, 1470, 1477, 1478, 1565, 1582, 1601, 1636, 1645, 1669, 3017, 3026, 3028, 3061, 3099, 3107, 3108, 3109, 3112, 3121, 3121, 3181, 3194, 3194, 3200, 3212, 3825, 3842
Zero-point energy: 826.4 kJ/mol
Entropy at 298.15 K (vibrations below 60 cm^-1 counted as 60): 714.2 J/(mol K)
Rotational constants (GHz): 0.283, 0.161, 0.123

C[Si](C)(C)C/C(=N\O)c1cncc(/C(=N\O)Sc2nccnn2)c1, C14H18N6O2SSi:

Harmonic vibrations (cm^-1): 12, 23, 31, 36, 48, 57, 71, 88, 100, 124, 136, 148, 157, 162, 169, 175, 191, 208, 214, 222, 226, 246, 254, 295, 309, 327, 369, 371, 396, 415, 422, 440, 455, 470, 480, 482, 500, 556, 578, 634, 636, 647, 662, 682, 686, 700, 709, 718, 719, 748, 786, 790, 800, 826, 864, 870, 873, 879, 886, 922, 945, 963, 970, 988, 998, 1008, 1027, 1048, 1056, 1068, 1107, 1158, 1159, 1178, 1195, 1232, 1240, 1261, 1288, 1290, 1297, 1328, 1354, 1359, 1378, 1406, 1418, 1453, 1454, 1458, 1460, 1463, 1469, 1470, 1476, 1477, 1566, 1582, 1603, 1638, 1655, 1669, 3016, 3026, 3028, 3060, 3098, 3105, 3109, 3110, 3112, 3120, 3121, 3181, 3198, 3199, 3208, 3212, 3829, 3841
Zero-point energy: 826.6 kJ/mol
Entropy at 298.15 K (vibrations below 60 cm^-1 counted as 60): 713.2 J/(mol K)
Rotational constants (GHz): 0.268, 0.169, 0.126

C[Si](C)(C)CC(=O)[C@H]1CC[C@@H](CCc2cocn2)C1, C15H25NO2Si:

Harmonic vibrations (cm^-1): 9, 20, 20, 35, 44, 54, 63, 108, 128, 151, 154, 159, 165, 177, 192, 196, 221, 224, 236, 258, 291, 310, 354, 393, 412, 475, 544, 562, 592, 629, 645, 653, 680, 685, 693, 702, 704, 715, 736, 753, 766, 797, 818, 836, 859, 864, 871, 877, 887, 910, 929, 938, 946, 960, 968, 984, 1032, 1044, 1047, 1088, 1092, 1106, 1124, 1142, 1147, 1164, 1179, 1217, 1225, 1233, 1251, 1272, 1289, 1291, 1292, 1294, 1298, 1312, 1326, 1336, 1347, 1354, 1374, 1384, 1387, 1412, 1451, 1456, 1460, 1461, 1469, 1472, 1477, 1483, 1485, 1490, 1492, 1506, 1559, 1644, 1741, 3010, 3024, 3025, 3027, 3028, 3028, 3034, 3045, 3046, 3047, 3065, 3074, 3091, 3096, 3100, 3106, 3108, 3109, 3110, 3111, 3113, 3119, 3119, 3280, 3297
Zero-point energy: 988.5 kJ/mol
Entropy at 298.15 K (vibrations below 60 cm^-1 counted as 60): 647.2 J/(mol K)
Rotational constants (GHz): 0.893, 0.115, 0.113

C[Si](C)(C)CC(=O)N(CC(=O)c1cccnc1)c1nnno1, C13H17N5O3Si:

Harmonic vibrations (cm^-1): 18, 26, 30, 39, 49, 60, 73, 90, 119, 133, 147, 152, 156, 170, 183, 202, 219, 223, 227, 262, 276, 309, 356, 384, 400, 409, 425, 450, 457, 533, 565, 579, 623, 645, 663, 678, 681, 686, 702, 706, 716, 722, 735, 751, 768, 805, 819, 832, 837, 874, 877, 882, 911, 949, 992, 1001, 1006, 1017, 1022, 1044, 1058, 1063, 1081, 1128, 1129, 1156, 1214, 1218, 1268, 1276, 1281, 1289, 1292, 1298, 1303, 1367, 1398, 1424, 1448, 1452, 1454, 1455, 1459, 1460, 1464, 1470, 1473, 1482, 1519, 1616, 1619, 1639, 1752, 1760, 3027, 3027, 3028, 3076, 3091, 3107, 3110, 3112, 3114, 3119, 3124, 3147, 3162, 3176, 3180, 3204, 3216
Zero-point energy: 780.3 kJ/mol
Entropy at 298.15 K (vibrations below 60 cm^-1 counted as 60): 663.8 J/(mol K)
Rotational constants (GHz): 0.423, 0.166, 0.141